Bond strengths of CC(C)CO (computed, gas phase, 298.15 K, ±0.017 eV)

bond: radicals formed; bond dissociation enthalpy (eV)
- C-C: methyl radical, [CH3] + C[CH]CO; 3.848
- C-C: isopropyl radical, C[CH]C + [CH2]O; 3.687
- C-O: [CH2]C(C)C + hydroxyl radical, [OH]; 4.093
- C-H: [CH2]C(C)CO + hydrogen atom, [H]; 4.403
- C-H: C[C](C)CO + hydrogen atom, [H]; 4.211
- C-H: CC(C)[CH]O + hydrogen atom, [H]; 4.130
- O-H: CC(C)C[O] + hydrogen atom, [H]; 4.530